Relaxed molecules, calculated positions (Å). Atoms in the order of the SMILES, hydrogens last

## OCc1ccc(-c2cccs2)cc1

Angles: O1–C2–C3 113°, C2–C3–C4 122°, C2–C3–C13 120°, C4–C3–C13 118°, C3–C4–C5 121°, C4–C5–C6 121°, C5–C6–C7 121°, C5–C6–C12 118°, C7–C6–C12 120°, C6–C7–C8 128°, C6–C7–S11 121°, C8–C7–S11 110°, C7–C8–C9 113°, C8–C9–C10 113°, C9–C10–S11 111°, C7–S11–C10 93°, C6–C12–C13 121°, C3–C13–C12 121°

atom  x (Å)  y (Å)  z (Å)
O1    1.22   -1.83  3.93
C2    0.70   -2.48  2.78
C3    0.45   -1.53  1.64
C4    0.89   -1.81  0.35
C5    0.64   -0.94  -0.70
C6    -0.06  0.25   -0.49
C7    -0.35  1.17   -1.59
C8    -1.41  2.02   -1.73
C9    -1.37  2.77   -2.93
C10   -0.27  2.49   -3.69
S11   0.71   1.31   -2.94
C12   -0.50  0.54   0.81
C13   -0.25  -0.34  1.86
H14   2.00   -1.34  3.66
H15   -0.24  -2.93  3.11
H16   1.36   -3.28  2.45
H17   1.44   -2.73  0.17
H18   0.97   -1.19  -1.70
H19   -2.21  2.08   -1.00
H20   -2.13  3.49   -3.22
H21   0.01   2.90   -4.64
H22   -1.01  1.47   1.00
H23   -0.59  -0.10  2.86

## CC(C)[C@@H](CCC(=O)O)N=O

Angles: C1–C2–C3 110°, C1–C2–C4 111°, C3–C2–C4 110°, C2–C4–C5 114°, C2–C4–N10 107°, C5–C4–N10 105°, C4–C5–C6 113°, C5–C6–C7 112°, C6–C7–O8 126°, C6–C7–O9 112°, O8–C7–O9 122°, C4–N10–O11 114°

C4 [C@@H]: H19, C5, N10 clockwise seen from C2

atom  x (Å)  y (Å)  z (Å)
C1    0.58   1.04   2.02
C2    -0.75  0.64   1.39
C3    -1.67  1.85   1.29
C4    -0.54  0.03   0.00
C5    0.24   -1.28  0.02
C6    0.60   -1.79  -1.37
C7    1.64   -0.94  -2.04
O8    2.28   -0.07  -1.52
O9    1.80   -1.27  -3.34
N10   -1.88  -0.33  -0.53
O11   -2.07  0.04   -1.67
H12   1.12   1.72   1.36
H13   1.22   0.19   2.22
H14   0.40   1.56   2.96
H15   -1.23  -0.12  2.02
H16   -1.82  2.30   2.28
H17   -1.23  2.61   0.64
H18   -2.65  1.59   0.89
H19   -0.08  0.75   -0.67
H20   -0.34  -2.04  0.54
H21   1.16   -1.13  0.58
H22   -0.27  -1.85  -2.03
H23   1.01   -2.80  -1.32
H24   2.49   -0.70  -3.69

## CCCNC(=O)CCCl

Angles: C1–C2–C3 113°, C2–C3–N4 113°, C3–N4–C5 121°, N4–C5–O6 123°, N4–C5–C7 116°, O6–C5–C7 121°, C5–C7–C8 110°, C7–C8–Cl9 110°

atom  x (Å)  y (Å)  z (Å)
C1    1.24   -2.24  0.01
C2    0.58   -1.65  1.25
C3    1.03   -0.23  1.54
N4    0.71   0.70   0.47
C5    -0.55  1.18   0.32
O6    -1.44  0.97   1.13
C7    -0.80  2.02   -0.92
C8    -1.91  1.41   -1.74
Cl9   -1.38  -0.16  -2.44
H10   0.95   -1.68  -0.88
H11   2.33   -2.22  0.10
H12   0.94   -3.27  -0.14
H13   0.81   -2.27  2.13
H14   -0.51  -1.65  1.14
H15   2.11   -0.19  1.69
H16   0.55   0.14   2.44
H17   1.33   0.78   -0.31
H18   -1.12  3.00   -0.58
H19   0.10   2.14   -1.52
H20   -2.78  1.20   -1.12
H21   -2.18  2.04   -2.58

## C=C[C@@H](OC/C=C\Oc1ccccc1)C(=O)OC

Angles: C1–C2–C3 124°, C2–C3–O4 109°, C2–C3–C15 108°, O4–C3–C15 112°, C3–O4–C5 114°, O4–C5–C6 112°, C5–C6–C7 124°, C6–C7–O8 121°, C7–O8–C9 117°, O8–C9–C10 116°, O8–C9–C14 123°, C10–C9–C14 121°, C9–C10–C11 119°, C10–C11–C12 121°, C11–C12–C13 120°, C12–C13–C14 121°, C9–C14–C13 119°, C3–C15–O16 127°, C3–C15–O17 109°, O16–C15–O17 124°, C15–O17–C18 115°

C3 [C@@H]: H22, O4, C15 clockwise seen from C2
C6=C7 Z: C5 and O8 on the same side

atom  x (Å)  y (Å)  z (Å)
C1    -1.59  4.33   0.74
C2    -1.52  3.01   0.88
C3    -0.64  2.12   0.04
O4    0.02   2.89   -0.92
C5    0.83   2.13   -1.82
C6    0.03   1.13   -2.60
C7    0.08   -0.19  -2.38
O8    0.97   -0.72  -1.48
C9    0.59   -1.85  -0.81
C10   1.62   -2.66  -0.33
C11   1.31   -3.79  0.41
C12   -0.01  -4.12  0.67
C13   -1.03  -3.31  0.19
C14   -0.74  -2.16  -0.54
C15   0.33   1.39   0.97
O16   1.49   1.64   1.13
O17   -0.32  0.40   1.60
C18   0.49   -0.36  2.51
H19   -2.24  4.91   1.38
H20   -1.00  4.84   0.00
H21   -2.10  2.49   1.63
H22   -1.26  1.35   -0.42
H23   1.26   2.87   -2.49
H24   1.63   1.64   -1.28
H25   -0.65  1.48   -3.36
H26   -0.51  -0.91  -2.92
H27   2.64   -2.38  -0.55
H28   2.11   -4.42  0.77
H29   -0.25  -5.01  1.25
H30   -2.06  -3.55  0.40
H31   -1.53  -1.51  -0.88
H32   0.89   0.29   3.29
H33   1.31   -0.84  1.98
H34   -0.17  -1.11  2.94